Distorted molecules, computed positions (Å), displacements from the relaxed shape (Å), forces (eV/Å, ±0.009) and work on the way back, half of force times distance (eV). Atoms in the order of the SMILES, hydrogens last

## CC(=O)Cc1cc(CCl)n[nH]1

atom,x (Å),y (Å),z (Å),dx (Å),dy (Å),dz (Å),Fx (eV/Å),Fy (eV/Å),Fz (eV/Å),work (eV)
C1,2.60,2.45,0.67,-0.05,-0.02,0.01,0.42,1.05,-0.75,0.02
C2,1.46,1.61,0.95,0.01,0.00,-0.01,-0.95,-0.78,1.18,0.01
O3,1.21,1.22,2.07,0.02,-0.03,-0.02,0.12,-0.13,0.92,0.01
C4,0.56,1.25,-0.15,0.00,-0.02,0.07,-0.01,1.94,-5.04,0.20
C5,-0.30,0.06,-0.15,-0.04,0.02,-0.07,1.49,0.95,3.83,0.15
C6,-0.71,-0.83,-1.05,0.00,0.01,-0.01,-0.38,-1.18,-4.02,-0.01
C7,-1.48,-1.77,-0.31,0.00,0.02,0.02,-0.40,-0.73,-0.37,0.01
C8,-2.20,-2.97,-0.81,0.01,0.00,0.03,1.31,0.88,-1.98,0.02
Cl9,-3.62,-2.49,-1.86,-0.01,0.02,0.01,0.62,-0.29,0.29,0.00
N10,-1.47,-1.48,1.00,0.03,0.04,0.03,-0.13,-0.88,-0.97,0.03
N11,-0.70,-0.42,1.07,0.06,-0.02,-0.02,-0.38,1.15,1.21,0.04
H12,3.29,1.87,0.09,-0.06,-0.02,0.04,0.56,-0.32,-0.62,0.03
H13,3.11,2.71,1.58,-0.02,-0.06,0.00,0.03,0.42,0.39,0.01
H14,2.31,3.33,0.05,-0.04,-0.01,-0.03,0.25,-0.36,0.45,0.01
H15,-0.06,2.20,-0.37,0.02,0.05,-0.01,0.78,-1.26,0.52,0.03
H16,1.19,1.20,-1.14,0.02,-0.01,-0.01,-0.92,0.11,1.73,0.02
H17,-0.44,-0.77,-2.18,0.10,0.03,-0.08,-0.87,-0.32,2.35,0.14
H18,-1.51,-3.62,-1.41,0.07,-0.02,0.06,-0.87,0.67,0.24,0.03
H19,-2.58,-3.54,-0.03,0.02,0.01,-0.02,-0.81,-0.93,1.54,0.03
H20,-0.53,-0.02,1.99,0.00,0.01,-0.01,0.14,0.01,-0.90,0.00

Sum of the work: 0.77 eV. Energy above the relaxed shape: 0.82 eV

## C[S@@](=O)/C=N/Cc1ccc([N+](=O)[O-])cc1

atom,x (Å),y (Å),z (Å),dx (Å),dy (Å),dz (Å),Fx (eV/Å),Fy (eV/Å),Fz (eV/Å),work (eV)
C1,3.46,-0.26,1.23,0.00,0.00,0.00,0.03,0.01,0.00,0.00
S2,4.17,0.36,-0.31,0.00,0.00,0.00,0.00,-0.02,-0.01,0.00
O3,4.95,-0.73,-0.93,0.00,0.00,0.00,-0.01,0.02,0.01,0.00
C4,2.60,0.39,-1.21,0.00,0.00,0.00,0.01,0.01,0.02,0.00
N5,1.62,1.06,-0.78,0.00,0.00,0.00,0.00,0.00,0.00,0.00
C6,0.40,1.04,-1.59,0.00,0.00,0.00,0.02,-0.13,-0.20,0.00
C7,-0.74,0.52,-0.76,0.00,0.00,0.00,0.43,1.79,1.52,0.00
C8,-1.03,1.26,0.47,0.07,0.11,0.04,-5.86,-9.17,-3.21,0.77
C9,-2.14,0.67,1.21,0.00,0.00,0.00,1.83,1.73,-0.32,0.00
C10,-2.82,-0.45,0.77,0.00,0.00,0.00,0.34,0.23,-0.18,0.00
N11,-3.93,-0.97,1.59,0.00,0.00,0.00,0.00,0.10,0.10,0.00
O12,-4.53,-1.95,1.17,0.00,0.00,0.00,0.03,0.01,-0.02,0.00
O13,-4.18,-0.39,2.63,0.00,0.00,0.00,-0.01,-0.05,-0.05,0.00
C14,-2.50,-1.11,-0.40,0.00,0.00,0.00,0.01,0.00,-0.01,0.00
C15,-1.45,-0.62,-1.17,0.00,0.00,0.00,-0.05,0.28,0.38,0.00
H16,3.04,-1.24,1.04,0.00,0.00,0.00,-0.01,0.00,0.00,0.00
H17,4.28,-0.31,1.95,0.00,0.00,0.00,-0.02,0.00,-0.02,0.00
H18,2.70,0.45,1.55,0.00,0.00,0.00,-0.01,0.00,0.01,0.00
H19,2.65,-0.19,-2.14,0.00,0.00,0.00,0.00,-0.01,0.00,0.00
H20,0.52,0.44,-2.49,0.00,0.00,0.00,0.05,0.00,-0.05,0.00
H21,0.20,2.07,-1.88,0.00,0.00,0.00,0.00,-0.01,-0.01,0.00
H22,-0.55,2.03,0.75,0.00,0.00,0.00,3.35,5.30,1.96,0.00
H23,-2.43,1.15,2.13,0.00,0.00,0.00,-0.18,-0.13,0.08,0.00
H24,-3.06,-1.98,-0.70,0.00,0.00,0.00,-0.02,-0.03,-0.01,0.00
H25,-1.17,-1.12,-2.08,0.00,0.00,0.00,0.04,0.06,0.01,0.00

Sum of the work: 0.77 eV. Energy above the relaxed shape: 0.69 eV

## CN(C)/C=C\OCc1ccccc1

atom,x (Å),y (Å),z (Å),dx (Å),dy (Å),dz (Å),Fx (eV/Å),Fy (eV/Å),Fz (eV/Å),work (eV)
C1,-0.11,-1.62,-2.82,-0.02,0.02,0.02,1.34,-1.15,-2.19,0.05
N2,1.24,-1.18,-2.53,-0.01,0.00,-0.02,0.15,0.86,2.02,0.02
C3,2.27,-1.90,-3.21,0.01,0.01,0.03,-0.56,0.23,-2.33,0.04
C4,1.56,-0.98,-1.15,0.00,0.01,0.01,1.05,-0.30,-2.00,0.01
C5,0.80,-0.88,-0.08,0.02,-0.02,0.00,-1.74,0.30,0.89,0.02
O6,-0.60,-0.96,-0.09,-0.01,-0.02,-0.01,0.80,0.21,0.98,0.01
C7,-1.15,-0.76,1.24,0.01,0.01,0.04,-1.48,-0.16,-1.85,0.05
C8,-1.09,0.67,1.72,-0.02,0.02,0.01,0.32,-0.98,-0.81,0.02
C9,-1.07,0.86,3.07,-0.02,-0.04,-0.01,0.30,4.35,0.43,0.09
C10,-1.00,2.22,3.58,0.03,0.02,0.02,-0.47,-2.04,-1.53,0.04
C11,-0.99,3.27,2.66,0.02,0.00,-0.01,0.00,-0.37,1.50,0.01
C12,-1.03,3.03,1.32,-0.02,0.01,0.02,0.26,-0.32,-1.84,0.02
C13,-1.05,1.73,0.82,0.00,0.01,0.00,-0.24,-0.46,-0.66,0.00
H14,-0.20,-1.61,-3.93,0.02,-0.02,-0.01,-0.21,0.10,0.76,0.01
H15,-0.84,-1.01,-2.38,-0.01,-0.01,-0.01,-0.94,0.99,0.65,0.00
H16,-0.28,-2.66,-2.52,-0.02,0.01,-0.01,-0.09,-0.27,0.26,0.00
H17,2.26,-2.95,-2.98,-0.01,0.03,0.02,0.10,-0.80,0.28,0.01
H18,3.25,-1.50,-3.00,0.00,0.00,0.02,0.05,0.14,0.08,0.00
H19,2.09,-1.83,-4.34,0.01,-0.03,-0.03,0.33,0.01,1.53,0.02
H20,2.63,-0.87,-0.98,0.01,0.01,-0.01,-0.37,0.00,-0.04,0.00
H21,1.24,-0.62,0.87,0.00,0.02,0.00,-0.02,-0.09,-0.01,0.00
H22,-2.23,-1.07,1.10,-0.03,0.00,0.01,1.08,0.26,0.31,0.01
H23,-0.69,-1.45,1.93,0.00,0.00,0.01,0.25,-0.21,0.40,0.00
H24,-1.05,0.09,3.75,0.00,0.02,-0.02,-0.04,-1.73,1.26,0.03
H25,-1.02,2.38,4.64,-0.01,0.00,0.02,0.15,0.21,0.29,0.00
H26,-0.95,4.26,3.04,0.03,-0.02,0.00,0.01,0.67,0.09,0.01
H27,-0.98,3.83,0.58,0.01,-0.02,-0.02,-0.08,0.05,0.40,0.00
H28,-1.05,1.49,-0.27,-0.01,-0.03,-0.03,0.04,0.49,1.15,0.02

Sum of the work: 0.50 eV. Energy above the relaxed shape: 0.51 eV